**Bond dissociation enthalpies (calculated, gas phase, 298.15 K, ±0.5 kcal/mol)**

CC(=O)Cc1cc(B(O)O)no1

bond  radicals formed                  bond dissociation enthalpy (kcal/mol)
C-C   [CH3] + O=[C]Cc1cc(B(O)O)no1     85.8
C-C   C[C]=O + [CH2]c1cc(B(O)O)no1     70.0
C-C   [CH2]C(C)=O + OB(O)c1c[c]on1     104.9
C-B   CC(=O)Cc1c[c]no1 + O[B]O         125.4
B-O   CC(=O)Cc1cc([B]O)no1 + [OH]      152.5
C-H   [CH2]C(=O)Cc1cc(B(O)O)no1 + [H]  96.2
C-H   CC(=O)[CH]c1cc(B(O)O)no1 + [H]   82.9
C-H   CC(=O)Cc1[c]c(B(O)O)no1 + [H]    121.8
O-H   CC(=O)Cc1cc(B([O])O)no1 + [H]    119.6

CC(=O)Cc1cc(C(F)F)on1

bond  radicals formed                  bond dissociation enthalpy (kcal/mol)
C-C   [CH3] + O=[C]Cc1cc(C(F)F)on1     85.8
C-C   C[C]=O + [CH2]c1cc(C(F)F)on1     74.2
C-C   [CH2]C(C)=O + FC(F)c1c[c]no1     103.5
C-C   CC(=O)Cc1c[c]on1 + F[CH]F        109.2
C-F   CC(=O)Cc1cc([CH]F)on1 + [F]      106.2
C-H   [CH2]C(=O)Cc1cc(C(F)F)on1 + [H]  96.4
C-H   CC(=O)[CH]c1cc(C(F)F)on1 + [H]   86.3
C-H   CC(=O)Cc1[c]c(C(F)F)on1 + [H]    122.7
C-H   CC(=O)Cc1cc([C](F)F)on1 + [H]    95.0

CC(=O)Cc1cc(CC(C)=O)on1

bond  radicals formed                    bond dissociation enthalpy (kcal/mol)
C-C   [CH3] + CC(=O)Cc1cc(C[C]=O)no1     85.6
C-C   C[C]=O + [CH2]c1cc(CC(C)=O)on1     74.4
C-C   [CH2]C(C)=O + CC(=O)Cc1c[c]no1     103.2
C-C   CC(=O)Cc1c[c]on1 + [CH2]C(C)=O     104.8
C-C   [CH2]c1cc(CC(C)=O)no1 + C[C]=O     70.2
C-C   CC(=O)Cc1cc(C[C]=O)on1 + [CH3]     85.9
C-H   [CH2]C(=O)Cc1cc(CC(C)=O)on1 + [H]  96.3
C-H   CC(=O)[CH]c1cc(CC(C)=O)on1 + [H]   85.9
C-H   CC(=O)Cc1[c]c(CC(C)=O)on1 + [H]    121.6
C-H   CC(=O)[CH]c1cc(CC(C)=O)no1 + [H]   83.0
C-H   [CH2]C(=O)Cc1cc(CC(C)=O)no1 + [H]  96.2

CC(=O)Cc1cc(N)on1

bond  radicals formed              bond dissociation enthalpy (kcal/mol)
C-C   [CH3] + Nc1cc(C[C]=O)no1     85.6
C-C   C[C]=O + [CH2]c1cc(N)on1     74.7
C-C   [CH2]C(C)=O + Nc1c[c]no1     102.5
C-N   CC(=O)Cc1c[c]on1 + [NH2]     112.9
C-H   [CH2]C(=O)Cc1cc(N)on1 + [H]  96.0
C-H   CC(=O)[CH]c1cc(N)on1 + [H]   85.9
C-H   CC(=O)Cc1[c]c(N)on1 + [H]    122.3
N-H   CC(=O)Cc1cc([NH])on1 + [H]   87.9

CC(=O)Cc1ccno1

bond  radicals formed           bond dissociation enthalpy (kcal/mol)
C-C   [CH3] + O=[C]Cc1ccno1     85.8
C-C   C[C]=O + [CH2]c1ccno1     69.9
C-C   [CH2]C(C)=O + [c]1ccno1   104.7
C-H   [CH2]C(=O)Cc1ccno1 + [H]  96.0
C-H   CC(=O)[CH]c1ccno1 + [H]   82.3
C-H   CC(=O)Cc1[c]cno1 + [H]    121.5
C-H   CC(=O)Cc1c[c]no1 + [H]    116.9

CC(=O)Cc1ccon1

bond  radicals formed           bond dissociation enthalpy (kcal/mol)
C-C   [CH3] + O=[C]Cc1ccon1     85.6
C-C   C[C]=O + [CH2]c1ccon1     74.3
C-C   [CH2]C(C)=O + [c]1ccon1   103.0
C-H   [CH2]C(=O)Cc1ccon1 + [H]  96.1
C-H   CC(=O)[CH]c1ccon1 + [H]   88.1
C-H   CC(=O)Cc1[c]con1 + [H]    122.1
C-H   CC(=O)Cc1c[c]on1 + [H]    118.6